Deprotonation enthalpy by substituent (computed, gas phase, 298.15 K, from a machine-learned potential, ±0.6 kcal/mol):

substituent,molecule,product,deprotonation enthalpy (kcal/mol)
cyano,N#Cc1cccc(C(=O)CF)c1,N#Cc1cccc(C(=O)[CH-]F)c1,347.1
trifluoromethyl,O=C(CF)c1cccc(C(F)(F)F)c1,O=C([CH-]F)c1cccc(C(F)(F)F)c1,350.0
acetyl,CC(=O)c1cccc(C(=O)CF)c1,CC(=O)c1cccc(C(=O)[CH-]F)c1,352.8
acetoxy,CC(=O)Oc1cccc(C(=O)CF)c1,CC(=O)Oc1cccc(C(=O)[CH-]F)c1,353.1
acetamido,CC(=O)Nc1cccc(C(=O)CF)c1,CC(=O)Nc1cccc(C(=O)[CH-]F)c1,353.2
ethynyl,C#Cc1cccc(C(=O)CF)c1,C#Cc1cccc(C(=O)[CH-]F)c1,353.7
vinyl,C=Cc1cccc(C(=O)CF)c1,C=Cc1cccc(C(=O)[CH-]F)c1,355.7
benzyl,O=C(CF)c1cccc(Cc2ccccc2)c1,O=C([CH-]F)c1cccc(Cc2ccccc2)c1,356.4
H,O=C(CF)c1ccccc1,O=C([CH-]F)c1ccccc1,357.3
cyclopropyl,O=C(CF)c1cccc(C2CC2)c1,O=C([CH-]F)c1cccc(C2CC2)c1,357.9
methyl,Cc1cccc(C(=O)CF)c1,Cc1cccc(C(=O)[CH-]F)c1,357.9
dimethylamino,CN(C)c1cccc(C(=O)CF)c1,CN(C)c1cccc(C(=O)[CH-]F)c1,358.9